## Electron affinities of radicals, computed (gas phase, 298.15 K, ±2 kJ/mol)

| radical | anion | electron affinity (kJ/mol) |
| --- | --- | --- |
| Cc1ccc(C(C=O)C=C[NH])cc1 | Cc1ccc(C(C=O)C=C[NH-])cc1 | 165 |
| Cc1ccc2cc([NH])oc2c1 | Cc1ccc2cc([NH-])oc2c1 | 171 |
| Cc1ccc([C](C=O)C=CN)cc1 | Cc1ccc([C-](C=O)C=CN)cc1 | 172 |
| C#C[CH]S(=O)(=O)O | C#C[CH-]S(=O)(=O)O | 249 |
| C1=N[N]C2=C1SCCCCC2 | c1n[n-]c2c1SCCCCC2 | 270 |
| [C]#CCS(=O)(=O)O | [C-]#CCS(=O)(=O)O | 396 |
| C#CCS([O])(=O)=O | C#CCS(=O)(=O)[O-] | 458 |